**Computed proton affinities (isolated molecules, 298.15 K, machine-learned potential, ±0.02 eV)**

O=C(CO)C(=O)C1CCC1

ion formed,atom,proton affinity (eV)
O=C(CO)C(=[OH+])C1CCC1,O,8.528
O=C(C(=[OH+])CO)C1CCC1,O,8.260

O=C(Cc1ccccc1)C(=O)C(F)(F)F

ion formed,atom,proton affinity (eV)
O=C(C(=[OH+])Cc1ccccc1)C(F)(F)F,O,8.017
O=C(Cc1ccccc1)C(=[OH+])C(F)(F)F,O,7.641

O=C(Cl)C(=O)CCl

ion formed,atom,proton affinity (eV)
O=C(Cl)C(=[OH+])CCl,O,7.524
O=C(CCl)C(=[OH+])Cl,O,7.421

O=C(F)C(=O)OC(F)(F)F

ion formed,atom,proton affinity (eV)
O=C(F)C(=[OH+])OC(F)(F)F,O,7.073
O=C(OC(F)(F)F)C(=[OH+])F,O,6.784
O=C(F)C(=O)[OH+]C(F)(F)F,O,6.236

O=C(O)C(=O)C(=O)CCl

ion formed,atom,proton affinity (eV)
O=C(CCl)C(=O)C(O)=[OH+],O,8.028
O=C(O)C(=O)C(=[OH+])CCl,O,7.953
O=C(O)C(=[OH+])C(=O)CCl,O,7.624

O=C(O)C(=O)C(=O)c1ccc(Cl)cc1

ion formed,atom,proton affinity (eV)
O=C(O)C(=O)C(=[OH+])c1ccc(Cl)cc1,O,8.660
O=C(O)C(=[OH+])C(=O)c1ccc(Cl)cc1,O,7.981

O=C(O)CC(=O)C(=O)O

ion formed,atom,proton affinity (eV)
O=C(O)CC(=O)C(O)=[OH+],O,8.440
O=C(O)C(=O)CC(O)=[OH+],O,8.425
O=C(O)CC(=O)C(=O)[OH2+],O,7.262

O=C(Oc1ccccc1)C(=O)c1ccccc1

ion formed,atom,proton affinity (eV)
O=C(Oc1ccccc1)C(=[OH+])c1ccccc1,O,8.887
O=C(C(=[OH+])Oc1ccccc1)c1ccccc1,O,8.732
O=C([OH+]c1ccccc1)C(=O)c1ccccc1,O,8.158